A distorted molecule, calculated forces (eV/Å, ±0.009) and positions (Å). Atoms in the order of the SMILES, hydrogens last

CC(=O)C1=CCC[C@@H]1c1ccc(C)cc1

Energy above the relaxed shape: 0.781 eV

31
forces, positions
C -1.206 1.557 0.805 -2.797 -2.586 -0.865
C 0.149 0.457 -1.008 -2.202 -1.550 0.069
O 0.103 -0.349 1.002 -1.924 -1.805 1.212
C 0.442 0.132 0.679 -1.921 -0.186 -0.457
C 0.581 0.848 0.478 -2.223 0.275 -1.672
C -1.913 -0.569 -0.618 -1.767 1.729 -1.833
C 1.676 1.099 0.476 -1.473 2.148 -0.402
C -1.414 -1.087 -0.654 -1.177 0.873 0.410
C -1.623 0.658 -1.569 0.261 0.510 0.617
C -0.033 -0.384 5.342 0.785 0.357 1.837
C 0.391 0.335 -2.394 2.104 0.030 2.078
C 1.467 -0.944 2.885 2.973 -0.123 0.956
C -1.739 -1.217 2.311 4.439 -0.491 1.174
C -2.809 1.487 -1.540 2.473 -0.060 -0.280
C 2.119 -1.084 -3.566 1.092 0.338 -0.429
H 0.814 -0.295 -1.161 -2.192 -2.687 -1.716
H -0.037 -0.940 0.375 -2.908 -3.489 -0.324
H 0.384 -0.201 0.063 -3.791 -2.231 -1.190
H -0.337 -0.117 -0.583 -2.661 -0.336 -2.426
H 0.862 -0.432 0.344 -2.592 2.338 -2.295
H 0.362 0.265 -0.129 -0.924 1.742 -2.508
H 0.232 -0.181 -0.229 -2.319 2.686 0.045
H -1.062 -0.402 -0.013 -0.560 2.810 -0.359
H -0.014 0.207 0.323 -1.666 0.884 1.374
H 0.731 -0.027 -1.616 0.139 0.451 2.780
H 0.231 -0.114 1.053 2.506 -0.050 3.047
H -0.130 0.648 -0.404 4.540 -1.584 1.377
H 0.065 0.236 -0.321 4.816 -0.035 2.094
H 1.314 0.539 -1.572 5.006 -0.237 0.350
H 0.159 -0.172 -0.191 3.083 -0.151 -1.158
H 0.233 0.046 1.435 0.732 0.401 -1.501